## Calculated tautomeric equilibria (isolated molecules, 298.15 K, ±1.5 kJ/mol)

| tautomer A | tautomer B | ΔH (A to B) (kJ/mol) | ΔG (A to B) (kJ/mol) | B at equilibrium (%) |
| --- | --- | --- | --- | --- |
| C=CC(C=O)C(F)F | C=CC(=CO)C(F)F | 8.9 | 12.4 | <1 |
| CSCOCC(C)=O | C=C(O)COCSC | 41.6 | 45.2 | <1 |
| CSCOCC(C)=O | CSCOC=C(C)O | 36.3 | 37.7 | <1 |